Geometry (calculated, isolated molecules, Å, at the energy minimum)

O=[N+]([O-])c1ccc([C@H]2CC[C@@H](CCO)C2)cc1, C13H17NO3:

34
O=[N+]([O-])c1ccc([C@H]2CC[C@@H](CCO)C2)cc1
H -0.32 -0.16 2.06
C 0.69 0.22 1.94
C 2.67 0.51 0.61
H -3.53 -1.23 -2.03
H -1.88 -2.91 -0.59
H 4.28 1.58 1.56
H -1.96 -1.55 0.52
H -3.26 0.06 -0.86
C -1.42 -1.96 -0.34
H -0.92 0.72 -0.25
H 0.52 -2.87 -0.62
O -2.40 -0.00 -4.06
H 0.77 1.07 3.92
H -2.28 1.48 -2.62
H -3.92 0.96 -3.03
H 1.46 -0.88 -1.18
H -2.46 0.63 -4.78
O 4.35 2.51 3.76
C -2.90 0.62 -2.88
C -0.46 0.10 -1.02
N 3.21 2.11 3.92
C 1.37 0.01 0.73
C 1.28 0.90 2.99
H -0.12 0.76 -1.81
C -1.47 -0.95 -1.48
H 3.21 0.35 -0.32
H 0.26 -2.33 1.03
H -1.09 -1.42 -2.39
C 0.70 -0.71 -0.41
O 2.55 2.28 4.94
C 3.28 1.20 1.65
C 2.57 1.38 2.82
C 0.07 -2.08 -0.02
C -2.86 -0.41 -1.77

Rotational constants (GHz): 1.222, 0.169, 0.167

OB(O)[C@H]1CC[C@H](C2CCC2)C1, C9H17BO2:

29
OB(O)[C@H]1CC[C@H](C2CCC2)C1
H 1.60 -2.19 0.93
C 0.71 0.53 -0.74
H -0.81 -0.85 3.43
H 0.76 0.52 2.07
C -1.44 0.66 0.35
H 2.69 -0.98 1.63
C 1.17 -1.89 3.05
H -0.47 -1.17 -0.14
C -0.22 -1.34 2.66
O -0.39 2.02 -4.15
H -0.58 2.88 -3.78
C -1.67 1.03 -1.11
H 0.15 -0.25 -4.56
H 1.31 -0.17 -1.31
H 1.61 -1.31 3.87
C -0.18 -0.20 0.28
H -2.07 0.16 -1.64
C 1.69 -1.41 1.68
C 0.49 -0.44 1.61
C -0.25 1.37 -1.64
O 0.17 -0.18 -3.60
H 1.40 1.19 -0.21
H -2.29 0.15 0.80
H 1.25 -2.95 3.28
B -0.14 1.08 -3.18
H -0.07 2.43 -1.44
H -1.24 1.56 0.93
H -0.82 -2.10 2.17
H -2.37 1.86 -1.25

Rotational constants (GHz): 2.284, 0.416, 0.380

OB(O)[C@H]1CC[C@H](CCl)C1, C6H12BClO2:

22
OB(O)[C@H]1CC[C@H](CCl)C1
H -1.85 -1.29 0.67
H 0.48 -0.09 1.84
B 2.28 -0.36 -0.66
H -2.36 -0.10 -1.29
H -3.10 0.66 1.51
C -2.05 0.50 1.74
H 0.90 1.28 -0.08
O 2.46 -1.71 -0.69
O 3.36 0.42 -0.98
H -1.97 0.01 2.71
H 0.41 -1.56 0.87
C 0.86 0.20 -0.30
C -1.50 0.30 -0.75
H 0.02 0.65 -2.30
C -1.36 -0.31 0.66
H 3.17 1.35 -0.93
C -0.16 0.01 -1.43
Cl -1.33 2.13 1.94
H -0.13 -1.03 -1.77
C 0.16 -0.50 0.88
H -1.63 1.38 -0.67
H 3.35 -1.95 -0.96

Rotational constants (GHz): 2.025, 0.584, 0.538

OB(O)[C@H]1CC[C@@H](CCl)C1, C6H12BClO2:

22
OB(O)[C@H]1CC[C@@H](CCl)C1
H 2.34 -0.27 0.50
H -0.71 1.99 -1.39
O 1.62 -2.28 -1.39
H -0.02 -0.56 1.90
H -2.14 -0.60 0.53
H -0.27 -3.19 -0.32
C 0.38 0.26 1.30
H -2.34 0.44 1.95
H 1.47 0.54 -1.91
H 0.93 0.92 1.97
O -0.15 -2.34 0.12
C 1.30 -0.24 0.17
B 0.92 -1.67 -0.39
C -0.76 1.05 0.60
H -0.78 2.08 0.98
H 2.36 -1.76 -1.71
H -0.91 0.24 -1.40
C -0.40 1.07 -0.89
Cl -3.44 1.31 0.07
C 1.10 0.84 -0.92
C -2.11 0.42 0.89
H 1.63 1.75 -0.64

Rotational constants (GHz): 1.975, 0.619, 0.570